Geometry (calculated, isolated molecules, Å, at the energy minimum)

25
C8H12F3NS
C 0.744 2.373 0.309
H 0.937 1.824 -1.791
C 0.722 -0.249 0.921
C 1.133 -0.954 -1.475
H 2.261 1.284 -0.748
H -1.707 -1.705 -0.824
H -2.856 -0.399 -0.625
H -1.223 1.160 -0.740
F 0.563 -2.161 -1.354
H -1.977 0.080 1.634
C -0.283 -1.239 1.507
H 1.461 3.175 0.464
H -2.402 -1.627 1.527
H -0.145 -1.287 2.588
S 0.649 1.352 1.809
H -0.056 -2.233 1.113
C -1.856 -0.734 -0.353
C -1.715 -0.866 1.155
C 1.184 1.434 -0.805
C 0.483 0.094 -0.568
F 1.060 -0.610 -2.759
H 1.732 -0.639 1.040
F 2.434 -1.115 -1.186
N -0.915 0.220 -0.948
H -0.228 2.824 0.107

Structure: FC(F)(F)[C@]12CCS[C@H]1CCCN2

25
C8H12F3NS
H 0.221 -2.798 0.783
F -2.001 0.370 1.126
H 1.280 0.925 -1.903
C -0.484 -0.044 -2.733
F -2.370 0.938 -0.909
H 1.181 -1.115 -0.693
C -0.059 0.503 -0.327
N 0.948 0.991 0.600
C -0.021 -1.744 0.918
C 0.200 0.949 -1.770
H 0.825 -1.508 2.900
S -0.859 -1.580 -1.803
H -0.140 1.968 -1.955
H 0.919 2.001 0.652
C 0.846 0.414 1.949
H 1.669 0.825 2.533
C 0.969 -1.104 1.898
H -1.042 -1.686 1.289
H 1.984 -1.357 1.584
H -1.423 0.345 -3.114
C -1.469 1.003 0.075
F -1.388 2.305 0.415
H 0.166 -0.278 -3.571
H -0.084 0.693 2.456
C 0.131 -1.016 -0.403

Structure: FC(F)(F)[C@]12CCS[C@@H]1CCCN2